Computed bond dissociation enthalpies (isolated molecules, 298.15 K, some bonds left out, from a machine-learned potential, ±0.4 kcal/mol)

CCCON=O:

bond	radicals formed	bond dissociation enthalpy (kcal/mol)
C-H	[CH2]CCON=O + [H]	101.9
C-H	C[CH]CON=O + [H]	99.4
C-H	CC[CH]ON=O + [H]	96.9
C-C	[CH3] + [CH2]CON=O	90.9
C-C	[CH2]C + [CH2]ON=O	87.7
C-O	[CH2]CC + [O]N=O	60.5
N-O	CCC[O] + [N]=O	41.7

CCON=O:

bond	radicals formed	bond dissociation enthalpy (kcal/mol)
C-H	[CH2]CON=O + [H]	102.8
C-C	[CH3] + [CH2]ON=O	88.6
C-O	[CH2]C + [O]N=O	60.1
N-O	CC[O] + [N]=O	41.7

COC(=O)CON=O:

bond	radicals formed	bond dissociation enthalpy (kcal/mol)
C-O	C[O] + O=[C]CON=O	100.4
C-H	[CH2]OC(=O)CON=O + [H]	99.9
C-O	[CH3] + [O]C(=O)CON=O	89.7
C-C	CO[C]=O + [CH2]ON=O	88.3
C-O	[CH2]C(=O)OC + [O]N=O	52.8
N-O	COC(=O)C[O] + [N]=O	42.3

CP(C)CON=O:

bond	radicals formed	bond dissociation enthalpy (kcal/mol)
C-H	[CH2]P(C)CON=O + [H]	98.6
C-H	CP(C)[CH]ON=O + [H]	93.6
C-P	[CH3] + C[P]CON=O	76.0
C-P	C[P]C + [CH2]ON=O	69.8
C-O	[CH2]P(C)C + [O]N=O	53.5
N-O	CP(C)C[O] + [N]=O	34.1

CS(=O)CON=O:

bond	radicals formed	bond dissociation enthalpy (kcal/mol)
C-H	[CH2]S(=O)CON=O + [H]	102.3
C-O	[CH2]S(C)=O + [O]N=O	57.2
C-S	[CH3] + O=NOC[S]=O	56.0
C-S	C[S]=O + [CH2]ON=O	49.5

N#CCCON=O:

bond	radicals formed	bond dissociation enthalpy (kcal/mol)
C-C	[C]#N + [CH2]CON=O	119.9
C-H	N#C[CH]CON=O + [H]	94.5
C-C	[CH2]C#N + [CH2]ON=O	79.8
C-O	[CH2]CC#N + [O]N=O	59.4
N-O	N#CCC[O] + [N]=O	40.8

NCON=O:

bond	radicals formed	bond dissociation enthalpy (kcal/mol)
N-H	[NH]CON=O + [H]	103.8
C-N	[NH2] + [CH2]ON=O	89.6
C-O	[CH2]N + [O]N=O	58.5
N-O	NC[O] + [N]=O	41.5

O=CCON=O:

bond	radicals formed	bond dissociation enthalpy (kcal/mol)
C-H	O=[C]CON=O + [H]	89.4
C-H	O=C[CH]ON=O + [H]	85.6
C-C	[CH]=O + [CH2]ON=O	78.2
C-O	[CH2]C=O + [O]N=O	49.6
N-O	[O]CC=O + [N]=O	40.5